# Vibrations (computed, isolated molecules, harmonic)

## COC[C@H](C(=O)NCS)N(C)C, C7H16N2O2S

Vibrational wavenumbers, cm⁻¹: 35, 49, 76, 80, 106, 119, 143, 160, 229, 234, 262, 283, 284, 316, 320, 345, 369, 397, 454, 509, 541, 639, 664, 686, 764, 814, 828, 922, 979, 1016, 1070, 1074, 1081, 1117, 1123, 1132, 1173, 1187, 1193, 1218, 1222, 1239, 1275, 1295, 1311, 1324, 1333, 1394, 1420, 1443, 1464, 1473, 1482, 1491, 1500, 1503, 1511, 1516, 1528, 1536, 1543, 1728, 2702, 2985, 2994, 2999, 3014, 3050, 3054, 3067, 3077, 3088, 3097, 3117, 3120, 3141, 3161, 3574
Zero-point energy: 626.6 kJ/mol
Entropy at 298.15 K (vibrations below 60 cm^-1 counted as 60): 507.3 J/(mol K)
Rotational constants (GHz): 1.462, 0.389, 0.343

## COC(Br)(CC1CCC1)OC, C8H15BrO2

Vibrational wavenumbers, cm⁻¹: 50, 73, 91, 122, 134, 170, 172, 178, 205, 228, 278, 300, 333, 359, 434, 464, 596, 624, 712, 767, 802, 824, 872, 916, 938, 962, 985, 1011, 1078, 1095, 1122, 1140, 1182, 1185, 1194, 1203, 1211, 1226, 1253, 1258, 1262, 1270, 1288, 1289, 1326, 1351, 1403, 1474, 1480, 1483, 1484, 1491, 1501, 1510, 1514, 1517, 1519, 3041, 3049, 3053, 3054, 3065, 3067, 3070, 3112, 3117, 3120, 3123, 3135, 3138, 3163, 3170
Zero-point energy: 588.5 kJ/mol
Entropy at 298.15 K (vibrations below 60 cm^-1 counted as 60): 473.8 J/(mol K)
Rotational constants (GHz): 1.318, 0.445, 0.424